Conformers of CC(=O)C(=O)/C=C/[C@H](O)C(F)F, calculated (gas phase, atoms numbered as in the SMILES, hydrogens last, from a machine-learned potential, ±0.1 kcal/mol):

conformer: shape | ΔE (kcal/mol)
1: C1-C2-C4-O5 1°; C2-C4-C6-C7 -178°; C6-C7-C8-O9 0°; C7-C8-O9-H19 179°; C7-C8-C10-F11 -62° | 0.00
2: C1-C2-C4-O5 4°; C2-C4-C6-C7 -179°; C6-C7-C8-O9 -7°; C7-C8-O9-H19 -60°; C7-C8-C10-F11 62° | 0.60
3: C1-C2-C4-O5 -28°; C2-C4-C6-C7 -7°; C6-C7-C8-O9 -2°; C7-C8-O9-H19 178°; C7-C8-C10-F11 -63° | 1.15
4: C1-C2-C4-O5 2°; C2-C4-C6-C7 -177°; C6-C7-C8-O9 -137°; C7-C8-O9-H19 -178°; C7-C8-C10-F11 -68° | 1.25
5: C1-C2-C4-O5 1°; C2-C4-C6-C7 -180°; C6-C7-C8-O9 -121°; C7-C8-O9-H19 -61°; C7-C8-C10-F11 60° | 1.77